Computed reaction thermochemistry (isolated molecules, 298.15 K, machine-learned potential, ±3 kJ/mol)

| reaction | type | heat of reaction (kJ/mol) | ΔG (kJ/mol) | log10 K |
| --- | --- | --- | --- | --- |
| NCCC=Cc1cccc(C2CC2)c1 + water (O) → NCCCC(O)c1cccc(C2CC2)c1 | addition of water to the C=C bond | -39.0 | 11.1 | -2.0 |
| NCCC=Cc1cccc(C2CC2)c1 + nitric acid (O[N+](=O)[O-]) → NCCC=Cc1cc(C2CC2)cc([N+](=O)[O-])c1 + water (O) | nitration of the aromatic ring with nitric acid | -129.8 | -127.5 | 22.3 |
| CSCC(=O)OCN(C)C + water (O) → CN(C)CO + CSCC(=O)O | hydrolysis of the C(=O)-O bond | 19.9 | 12.6 | -2.2 |
| CSCC(=O)OCN(C)C + methane (C) → CC(=O)OCN(C)C + dimethyl sulfide (CSC) | exchange of groups with methane | 8.9 | -2.8 | 0.5 |
| O=C(O)C=CCOO + methane (C) → CC=CCOO + formic acid (O=CO) | exchange of groups with methane | 36.9 | 27.4 | -4.8 |
| O=C(O)C=CCOO + chlorine (ClCl) → O=C(O)C=CC(Cl)OO + hydrogen chloride (Cl) | chlorination of a saturated carbon | -130.8 | -128.0 | 22.4 |
| C#CCC=CCOC(C)=O + water (O) → C#CCC(O)CCOC(C)=O | addition of water to the C=C bond | -54.6 | -6.8 | 1.2 |
| C#CCC=CCOC(C)=O + water (O) → C#CCC=CCO + acetic acid (CC(=O)O) | hydrolysis of the C(=O)-O bond | 16.2 | 9.2 | -1.6 |
| N#Cc1ccc(C(N)=O)s1 + chlorine (ClCl) → N#Cc1sc(C(N)=O)cc1Cl + hydrogen chloride (Cl) | chlorination of the aromatic ring | -109.5 | -107.7 | 18.9 |
| N#Cc1ccc(C(N)=O)s1 + water (O) → ammonia (N) + N#Cc1ccc(C(=O)O)s1 | hydrolysis of the C(=O)-N bond | 3.4 | 4.8 | -0.8 |
| O=C1CCC(Br)CC1C1CC1 → O=C1CCC=CC1C1CC1 + hydrogen bromide (Br) | loss of hydrogen bromide | 75.9 | 28.5 | -5.0 |
| O=C1CCC(Br)CC1C1CC1 + hydrogen ([H][H]) → CCCC1CC(Br)CCC1=O | opening of the three-membered ring with hydrogen | -149.3 | -117.7 | 20.6 |
| CC(O)=CS(C)(=O)=O + chlorine (ClCl) → CC(O)=CS(=O)(=O)CCl + hydrogen chloride (Cl) | chlorination of a saturated carbon | -98.5 | -96.0 | 16.8 |
| CC(O)=CS(C)(=O)=O + hydrogen chloride (Cl) → CC(O)(Cl)CS(C)(=O)=O | addition of hydrogen chloride to the C=C bond | -41.7 | 6.0 | -1.0 |
| CC(C)c1cc(F)cc(C#N)c1 + chlorine (ClCl) → CC(C)c1cc(C#N)cc(F)c1Cl + hydrogen chloride (Cl) | chlorination of the aromatic ring | -106.9 | -104.5 | 18.3 |
| CC(C)c1cc(F)cc(C#N)c1 + methane (C) → propane (CCC) + Cc1cc(F)cc(C#N)c1 | exchange of groups with methane | 16.8 | 6.2 | -1.1 |
| C=CCn1ccc(=O)cc1 + chlorine (ClCl) → C=CC(Cl)n1ccc(=O)cc1 + hydrogen chloride (Cl) | chlorination of a saturated carbon | -116.9 | -114.1 | 20.0 |
| C=CCn1ccc(=O)cc1 + 1,3-butadiene (C=CC=C) → O=c1ccn(CC2CC=CCC2)cc1 | Diels-Alder reaction with 1,3-butadiene | -170.2 | -107.6 | 18.9 |
| COCC1C=C(N)C1 + hydrogen chloride (Cl) → COCC1CC(N)C1Cl | addition of hydrogen chloride to the C=C bond | -65.9 | -20.7 | 3.6 |
| COCC1C=C(N)C1 + water (O) → COCC1CC(N)C1O | addition of water to the C=C bond | -42.2 | 5.3 | -0.9 |
| CC#CCC(=S)OCCl + methane (C) → CC#CCC + S=COCCl | exchange of groups with methane | 27.6 | 18.3 | -3.2 |
| CC#CCC(=S)OCCl + hydrogen ([H][H]) → CC=CCC(=S)OCCl | hydrogenation of the C#C bond to C=C | -170.2 | -129.9 | 22.8 |
| NCC1CCN(CO)C(=O)C1 + methane (C) → CC1CCN(CO)C(=O)C1 + methylamine (CN) | exchange of groups with methane | 17.2 | 9.3 | -1.6 |
| NCC1CCN(CO)C(=O)C1 + chlorine (ClCl) → NCC1CC(=O)N(CO)CC1Cl + hydrogen chloride (Cl) | chlorination of a saturated carbon | -129.9 | -126.7 | 22.2 |